## Bond lengths and angles (computed, isolated molecules, atoms numbered as in the SMILES, hydrogens last)

### O/N=C(\Cc1ccc(Cl)cc1)C(F)(F)F

bond	length (Å)
O1-N2	1.391
N2=C3	1.274
C3-C4	1.503
C4-C5	1.513
C5:C6	1.392
C6:C7	1.390
C7:C8	1.387
C8-Cl9	1.731
C8:C10	1.388
C10:C11	1.389
C3-C12	1.508
C12-F13	1.321
C12-F14	1.342
C12-F15	1.339
C11:C5	1.395
O1-H16	0.961
C4-H17	1.089
C4-H18	1.088
C6-H19	1.082
C7-H20	1.080
C10-H21	1.080
C11-H22	1.081

angle	value (degrees)
O1-N2-C3	111.8
N2-C3-C4	127.4
N2-C3-C12	114.9
C4-C3-C12	117.7
C3-C4-C5	112.6
C4-C5-C6	120.6
C4-C5-C11	120.5
C6-C5-C11	118.9
C5-C6-C7	121.0
C6-C7-C8	119.1
C7-C8-Cl9	119.5
C7-C8-C10	121.0
Cl9-C8-C10	119.5
C8-C10-C11	119.2

### O/N=C(/Cc1ccc(Cl)cc1)C(F)F

bond	length (Å)
O1-N2	1.400
N2=C3	1.278
C3-C4	1.500
C4-C5	1.511
C5:C6	1.394
C6:C7	1.388
C7:C8	1.389
C8-Cl9	1.732
C8:C10	1.387
C10:C11	1.391
C3-C12	1.508
C12-F13	1.355
C12-F14	1.360
C11:C5	1.391
O1-H15	0.959
C4-H16	1.089
C4-H17	1.089
C6-H18	1.083
C7-H19	1.080
C10-H20	1.080
C11-H21	1.082
C12-H22	1.085

angle	value (degrees)
O1-N2-C3	112.0
N2-C3-C4	117.8
N2-C3-C12	122.3
C4-C3-C12	119.9
C3-C4-C5	111.7
C4-C5-C6	119.8
C4-C5-C11	121.3
C6-C5-C11	118.9
C5-C6-C7	120.9
C6-C7-C8	119.0
C7-C8-Cl9	119.4
C7-C8-C10	121.1
Cl9-C8-C10	119.5
C8-C10-C11	119.1